# Effects of one substituent (calculated, isolated molecules, 298.15 K, from a machine-learned potential, ±0.6 kcal/mol)

## Bond dissociation enthalpy

substituent,molecule,product,bond dissociation enthalpy (kcal/mol)
chloromethyl,C=CC(CCl)OC(=O)Cc1ccc(C)cc1,C=CC([O])CCl + Cc1ccc(C[C]=O)cc1,101.5
cyclobutyl,C=CC(OC(=O)Cc1ccc(C)cc1)C1CCC1,C=CC([O])C1CCC1 + Cc1ccc(C[C]=O)cc1,101.6
acetamido,C=CC(NC(C)=O)OC(=O)Cc1ccc(C)cc1,C=CC([O])NC(C)=O + Cc1ccc(C[C]=O)cc1,100.5
isopropenyl,C=CC(OC(=O)Cc1ccc(C)cc1)C(=C)C,C=CC([O])C(=C)C + Cc1ccc(C[C]=O)cc1,101.8
H,C=CCOC(=O)Cc1ccc(C)cc1,C=CC[O] + Cc1ccc(C[C]=O)cc1,100.8
propynyl,C=CC(C#CC)OC(=O)Cc1ccc(C)cc1,C=CC([O])C#CC + Cc1ccc(C[C]=O)cc1,100.6

## Deprotonation enthalpy

substituent,molecule,product,deprotonation enthalpy (kcal/mol)
bromo,CC(CCCO)OC(=O)CBr,CC(CCCO)OC(=O)[CH-]Br,358.2
H,CC(=O)OC(C)CCCO,[CH2-]C(=O)OC(C)CCCO,363.9
chloro,CC(CCCO)OC(=O)CCl,CC(CCCO)OC(=O)[CH-]Cl,356.1
methoxymethyl,COCCC(=O)OC(C)CCCO,COC[CH-]C(=O)OC(C)CCCO,356.9
trifluoromethoxy,CC(CCCO)OC(=O)COC(F)(F)F,CC(CCCO)OC(=O)[CH-]OC(F)(F)F,352.5
2-thienyl,CC(CCCO)OC(=O)Cc1cccs1,CC(CCCO)OC(=O)[CH-]c1cccs1,344.2